**Computed bonds broken and formed (gas phase, 298.15 K, bond dissociation enthalpies in kJ/mol, ±2 kJ/mol)**

CCc1ccc(N)cn1 + F → NF + CCc1ccccn1
Broken: N-C in CCc1ccc(N)cn1 435, F-H in F 570
Formed: N-F in NF 292, C-H in CCc1ccccn1 475
ΔH = 1005 - 767 = 238 kJ/mol

CCc1ccc(OC(C)=O)cn1 + ClCl → CCCl + CC(=O)Oc1ccc(Cl)nc1
Broken: C-C in CCc1ccc(OC(C)=O)cn1 417, Cl-Cl in ClCl 242
Formed: C-Cl in CCCl 354, C-Cl in CC(=O)Oc1ccc(Cl)nc1 388
ΔH = 659 - 742 = -83 kJ/mol

CCc1ccc(OC(C)=O)nc1 + Cl → CC(=O)Oc1ccc(C(C)Cl)cn1 + [H][H]
Broken: C-H in CCc1ccc(OC(C)=O)nc1 368, Cl-H in Cl 431
Formed: C-Cl in CC(=O)Oc1ccc(C(C)Cl)cn1 304, H-H in [H][H] 435
ΔH = 799 - 739 = 60 kJ/mol

CCc1ccc(OC)nc1 + F → COc1ccc(F)cn1 + CC
Broken: C-C in CCc1ccc(OC)nc1 435, F-H in F 570
Formed: C-F in COc1ccc(F)cn1 526, C-H in CC 423
ΔH = 1005 - 949 = 56 kJ/mol

CCc1ccc(SC)cn1 + OO → CCO + CSc1ccc(O)nc1
Broken: C-C in CCc1ccc(SC)cn1 415, O-O in OO 210
Formed: C-O in CCO 393, C-O in CSc1ccc(O)nc1 481
ΔH = 625 - 874 = -249 kJ/mol